# Computed conformers of COC(=O)N1CC[C@H]2CSCNC[C@H]21 (isolated molecules, atoms numbered as in the SMILES, hydrogens last, ±0.004 eV)

conformer	shape	energy above the lowest (eV)
1	C1-O2-C3-O4 1°; O2-C3-N5-C6 -9°	0.000
2	C1-O2-C3-O4 -1°; O2-C3-N5-C6 173°	0.021
3	C1-O2-C3-O4 1°; O2-C3-N5-C6 -7°	0.122
4	C1-O2-C3-O4 -1°; O2-C3-N5-C6 174°	0.139